Effects of one substituent (computed, gas phase, 298.15 K, from a machine-learned potential, ±2 kJ/mol)

**Bond dissociation enthalpy**

| substituent | molecule | product | bond dissociation enthalpy (kJ/mol) |
| --- | --- | --- | --- |
| vinyl | C=CCC#CCCO | C=C[CH]C#CCCO + [H] | 329 |
| phenyl | OCCC#CCc1ccccc1 | OCCC#C[CH]c1ccccc1 + [H] | 331 |
| formyl | O=CCC#CCCO | O=C[CH]C#CCCO + [H] | 346 |
| methylthio | CSCC#CCCO | CS[CH]C#CCCO + [H] | 347 |
| acetyl | CC(=O)CC#CCCO | CC(=O)[CH]C#CCCO + [H] | 349 |
| methoxycarbonyl | COC(=O)CC#CCCO | COC(=O)[CH]C#CCCO + [H] | 355 |
| methoxy | COCC#CCCO | CO[CH]C#CCCO + [H] | 358 |
| benzyl | OCCC#CCCc1ccccc1 | OCCC#C[CH]Cc1ccccc1 + [H] | 371 |
| hydroxymethyl | OCCC#CCCO | OC[CH]C#CCCO + [H] | 373 |
| isopropyl | CC(C)CC#CCCO | CC(C)[CH]C#CCCO + [H] | 375 |
| tert-butyl | CC(C)(C)CC#CCCO | CC(C)(C)[CH]C#CCCO + [H] | 376 |
| H | CC#CCCO | [CH2]C#CCCO + [H] | 381 |

**Hydrolysis of the C(=O)-O bond with O**

| substituent | molecule | product | reaction enthalpy (kJ/mol) |
| --- | --- | --- | --- |
| methylsulfonyl | COCNC(=O)OCS(C)(=O)=O | COCNC(=O)O + CS(=O)(=O)CO | -1 |
| nitro | COCNC(=O)OC[N+](=O)[O-] | COCNC(=O)O + O=[N+]([O-])CO | 4 |
| formyl | COCNC(=O)OCC=O | COCNC(=O)O + O=CCO | 5 |
| carbamoyl | COCNC(=O)OCC(N)=O | COCNC(=O)O + NC(=O)CO | 5 |
| methoxy | COCNC(=O)OCOC | COCNC(=O)O + COCO | 5 |
| trifluoromethyl | COCNC(=O)OCC(F)(F)F | COCNC(=O)O + OCC(F)(F)F | 6 |
| carboxy | COCNC(=O)OCC(=O)O | COCNC(=O)O + O=C(O)CO | 7 |
| ethynyl | C#CCOC(=O)NCOC | C#CCO + COCNC(=O)O | 11 |
| tert-butyl | COCNC(=O)OCC(C)(C)C | CC(C)(C)CO + COCNC(=O)O | 11 |
| amino | COCNC(=O)OCN | COCNC(=O)O + NCO | 14 |
| cyclopropyl | COCNC(=O)OCC1CC1 | COCNC(=O)O + OCC1CC1 | 14 |
| hydroxy | COCNC(=O)OCO | COCNC(=O)O + OCO | 16 |

**Proton affinity**

| substituent | molecule | product | proton affinity (kJ/mol) |
| --- | --- | --- | --- |
| nitro | CN(C[N+](=O)[O-])C(=O)Cc1ccccc1 | CN(C[N+](=O)[O-])C(=[OH+])Cc1ccccc1 | 885 |
| mercapto | CN(CS)C(=O)Cc1ccccc1 | CN(CS)C(=[OH+])Cc1ccccc1 | 919 |
| methylthio | CSCN(C)C(=O)Cc1ccccc1 | CSCN(C)C(=[OH+])Cc1ccccc1 | 927 |
| formyl | CN(CC=O)C(=O)Cc1ccccc1 | CN(CC=O)C(=[OH+])Cc1ccccc1 | 929 |
| carbamoyl | CN(CC(N)=O)C(=O)Cc1ccccc1 | CN(CC(N)=O)C(=[OH+])Cc1ccccc1 | 936 |
| vinyl | C=CCN(C)C(=O)Cc1ccccc1 | C=CCN(C)C(=[OH+])Cc1ccccc1 | 939 |
| H | CN(C)C(=O)Cc1ccccc1 | CN(C)C(=[OH+])Cc1ccccc1 | 939 |
| phenyl | CN(Cc1ccccc1)C(=O)Cc1ccccc1 | CN(Cc1ccccc1)C(=[OH+])Cc1ccccc1 | 943 |
| hydroxymethyl | CN(CCO)C(=O)Cc1ccccc1 | CN(CCO)C(=[OH+])Cc1ccccc1 | 943 |
| ethyl | CCCN(C)C(=O)Cc1ccccc1 | CCCN(C)C(=[OH+])Cc1ccccc1 | 944 |
| cyclopropyl | CN(CC1CC1)C(=O)Cc1ccccc1 | CN(CC1CC1)C(=[OH+])Cc1ccccc1 | 945 |
| isopropyl | CC(C)CN(C)C(=O)Cc1ccccc1 | CC(C)CN(C)C(=[OH+])Cc1ccccc1 | 947 |